**Tautomers (calculated, gas phase, 298.15 K, ±1.5 kJ/mol)**

tautomer A	tautomer B	ΔH (A to B) (kJ/mol)	ΔG (A to B) (kJ/mol)
COC(=O)C(C)CBr	COC(O)=C(C)CBr	102	100